# Computed deprotonation enthalpies (isolated molecules, 298.15 K, from a machine-learned potential, ±0.5 kcal/mol)

## CP(C)CC(=O)SCc1ccc(Cl)cc1

| ion formed | atom | deprotonation enthalpy (kcal/mol) |
| --- | --- | --- |
| CP(C)[CH-]C(=O)SCc1ccc(Cl)cc1 | C | 348.1 |

## CP(C)CSC(=O)CC1CCC1

| ion formed | atom | deprotonation enthalpy (kcal/mol) |
| --- | --- | --- |
| CP(C)CSC(=O)[CH-]C1CCC1 | C | 355.1 |

## CS(=O)(=O)CC(=O)SCC(N)=O

| ion formed | atom | deprotonation enthalpy (kcal/mol) |
| --- | --- | --- |
| CS(=O)(=O)[CH-]C(=O)SCC(N)=O | C | 326.0 |
| CS(=O)(=O)CC(=O)SCC([NH-])=O | N | 346.1 |
| [CH2-]S(=O)(=O)CC(=O)SCC(N)=O | C | 349.2 |
| CS(=O)(=O)CC(=O)S[CH-]C(N)=O | C | 350.2 |

## CS(=O)CC(=O)SCCCl

| ion formed | atom | deprotonation enthalpy (kcal/mol) |
| --- | --- | --- |
| CS(=O)[CH-]C(=O)SCCCl | C | 336.5 |

## CS(=O)CSC(=O)CC(C)(C)C

| ion formed | atom | deprotonation enthalpy (kcal/mol) |
| --- | --- | --- |
| CS(=O)CSC(=O)[CH-]C(C)(C)C | C | 344.9 |
| CS(=O)[CH-]SC(=O)CC(C)(C)C | C | 357.9 |
| [CH2-]S(=O)CSC(=O)CC(C)(C)C | C | 368.4 |

## CS(=O)CSC(=O)CC1CCC1

| ion formed | atom | deprotonation enthalpy (kcal/mol) |
| --- | --- | --- |
| CS(=O)CSC(=O)[CH-]C1CCC1 | C | 344.0 |
| CS(=O)[CH-]SC(=O)CC1CCC1 | C | 357.9 |
| [CH2-]S(=O)CSC(=O)CC1CCC1 | C | 368.7 |